Distorted molecules, calculated positions (Å) and forces (eV/Å, ±0.009). Atoms in the order of the SMILES, hydrogens last

# C=CCSSCCC(=O)O

Energy above the relaxed shape: 4.40 eV

atom x y z Fx Fy Fz
C1 -1.55 -0.94 -2.60 1.40 1.92 0.33
C2 -0.90 0.29 -2.69 -6.09 -8.78 15.04
C3 -0.81 1.00 -1.26 6.00 4.05 -9.66
S4 1.09 1.10 -0.90 -1.98 -2.58 -2.96
S5 1.15 2.29 0.53 -0.40 1.42 4.85
C6 0.55 1.17 2.11 1.83 -4.27 -7.91
C7 1.29 -0.20 2.13 -5.55 2.85 1.45
C8 0.52 -1.09 1.29 -1.47 -3.86 -3.14
O9 -0.67 -1.13 0.94 2.87 0.74 1.52
O10 1.39 -2.09 0.87 -1.91 -0.51 -0.31
H11 -1.65 -1.48 -3.49 -0.36 -0.91 -1.58
H12 -1.93 -1.53 -1.72 0.68 1.38 -0.59
H13 -0.64 0.71 -3.41 3.96 6.04 -10.90
H14 -1.31 0.61 -0.59 -4.15 -3.74 6.09
H15 -1.12 2.02 -1.54 0.22 0.02 0.91
H16 0.78 1.66 2.85 2.22 5.33 7.42
H17 -0.45 1.01 2.01 -2.67 -0.16 -0.37
H18 1.24 -0.59 3.13 -0.25 -0.30 0.79
H19 2.24 -0.12 1.92 4.71 0.17 -1.59
H20 0.81 -2.77 0.41 0.94 1.17 0.61

# CP(C)C(O)(O)CCCl

Energy above the relaxed shape: 0.15 eV

atom x y z Fx Fy Fz
C1 -2.64 0.17 0.14 0.02 -0.03 0.00
P2 -1.16 0.74 -0.80 0.05 -0.02 0.02
C3 -1.05 -0.64 -2.01 2.80 -0.20 2.14
C4 0.17 0.20 0.42 0.03 -0.01 0.00
O5 0.08 1.01 1.57 -0.04 0.00 0.03
O6 -0.03 -1.15 0.75 -0.03 0.01 -0.01
C7 1.55 0.47 -0.18 -0.02 0.03 0.00
C8 2.69 0.46 0.81 0.01 -0.01 -0.01
Cl9 3.02 -1.17 1.50 0.00 0.00 0.00
H10 -3.50 0.24 -0.51 -0.01 0.00 -0.01
H11 -2.82 0.83 0.99 -0.01 0.01 0.01
H12 -2.53 -0.86 0.49 0.00 0.02 0.00
H13 -1.05 -1.61 -1.51 0.06 0.00 0.04
H14 -0.16 -0.54 -2.62 0.04 -0.01 0.07
H15 -1.84 -0.58 -2.63 -2.95 0.23 -2.29
H16 -0.74 0.77 2.03 0.03 0.01 -0.02
H17 0.74 -1.46 1.23 0.02 0.00 0.01
H18 1.53 1.47 -0.62 0.00 -0.01 0.00
H19 1.73 -0.25 -0.98 0.01 0.00 0.00
H20 3.62 0.76 0.33 0.00 0.01 0.00
H21 2.48 1.11 1.66 0.00 0.00 0.01